Geometry and vibrations (computed, gas phase, Å, at the energy minimum)

**CO/C(CCC(=O)O)=N\COC(C)=O, C8H13NO5**

27
CO/C(CCC(=O)O)=N\COC(C)=O
C 2.008 2.690 1.392
O -1.926 -1.660 1.041
H 2.477 3.554 0.935
H -0.017 1.372 -1.712
H 2.725 2.192 2.042
O -1.750 0.408 1.879
H -1.362 -1.755 -4.283
H 0.667 0.917 2.642
H 2.050 -0.125 2.333
H -2.747 -1.268 0.714
C 1.043 0.127 1.993
N 0.625 -0.083 -0.359
C -1.267 -0.675 1.667
C 0.122 -1.078 2.094
O 0.025 -0.509 -2.566
H -2.830 -1.912 -3.279
O 1.616 1.851 0.309
H 0.071 -1.421 3.128
C -1.295 -0.730 -2.411
C -1.747 -1.870 -3.273
C 1.089 0.629 0.576
O -2.001 -0.094 -1.672
H 0.465 -1.898 1.471
C 0.585 0.464 -1.682
H 1.142 3.010 1.969
H -1.345 -2.796 -2.866
H 1.578 0.660 -2.080

Frequencies (harmonic, cm-1): 34, 40, 46, 59, 77, 84, 100, 111, 154, 213, 214, 223, 267, 310, 327, 373, 443, 477, 520, 564, 580, 593, 609, 623, 676, 701, 829, 834, 860, 961, 998, 1005, 1060, 1071, 1078, 1097, 1104, 1140, 1176, 1180, 1190, 1229, 1257, 1271, 1280, 1306, 1336, 1401, 1408, 1428, 1436, 1465, 1473, 1481, 1487, 1487, 1489, 1512, 1517, 1758, 1800, 1808, 3046, 3056, 3063, 3065, 3070, 3111, 3123, 3126, 3142, 3154, 3164, 3179, 3755
Zero-point energy: 136.8 kcal/mol
Entropy at 298.15 K (vibrations below 60 cm^-1 counted as 60): 530.2 J/(mol K)
Rotational constants (GHz): 0.898, 0.526, 0.382

**O=Cc1nccc(-c2ccc([N+](=O)[O-])cc2)n1, C11H7N3O3**

24
O=Cc1nccc(-c2ccc([N+](=O)[O-])cc2)n1
N -0.169 -0.670 1.870
O 0.474 -2.535 3.856
C 1.083 -0.708 -0.616
H -1.419 1.493 -1.281
C -0.512 0.286 1.003
C -0.067 0.710 -2.728
H 1.506 -1.259 0.212
C -0.630 -0.550 3.111
C -0.251 -1.609 4.108
C 1.013 -0.134 -2.928
O 0.988 0.325 -5.186
N -1.407 0.418 3.596
H -1.569 2.165 0.740
C -1.735 1.377 2.726
C -0.566 0.849 -1.441
O 2.529 -1.000 -4.433
H -2.355 2.180 3.101
H 2.435 -1.499 -2.100
C -1.306 1.362 1.410
C 1.599 -0.849 -1.895
H -0.497 1.236 -3.565
H -0.699 -1.454 5.102
N 1.552 -0.281 -4.287
C 0.004 0.147 -0.377

Frequencies (harmonic, cm-1): 28, 53, 56, 79, 90, 149, 184, 204, 253, 270, 297, 416, 425, 440, 468, 479, 486, 536, 622, 638, 668, 698, 702, 752, 764, 797, 851, 858, 866, 894, 922, 987, 1004, 1007, 1011, 1024, 1033, 1106, 1118, 1134, 1139, 1202, 1223, 1273, 1314, 1330, 1348, 1385, 1395, 1415, 1444, 1481, 1537, 1582, 1597, 1623, 1651, 1656, 1782, 2986, 3187, 3202, 3218, 3224, 3238, 3238
Zero-point energy: 105.8 kcal/mol
Entropy at 298.15 K (vibrations below 60 cm^-1 counted as 60): 492.7 J/(mol K)
Rotational constants (GHz): 1.273, 0.210, 0.181

**C1C[C@@H]2CC(CO[C@H]3CCSCOC3)C[C@H]2CCN1, C15H27NO2S**

46
C1C[C@@H]2CC(CO[C@H]3CCSCOC3)C[C@H]2CCN1
H -0.772 -1.422 -2.888
H 1.170 3.531 3.971
C 1.168 -0.549 -3.211
C -1.238 -0.675 -0.297
H 2.510 -1.200 -4.745
C -1.612 0.159 0.909
H -0.492 5.024 3.521
O -1.874 3.782 2.642
H 0.318 0.656 -0.954
H -2.173 -1.064 -0.715
C 0.053 -1.018 -2.287
H 1.179 -4.745 -3.391
S -0.874 3.334 5.151
H -1.148 0.787 -1.936
H 2.631 -3.355 -4.228
H -0.851 -2.741 0.313
H 2.013 -0.236 -2.592
H -2.144 -0.450 1.651
C -0.929 3.007 1.923
C -0.297 -1.851 0.010
H 0.836 0.330 -3.772
N 2.034 -2.855 -3.587
H -2.154 5.047 4.168
H 0.015 3.555 1.817
H -2.284 0.970 0.606
C 0.404 -3.521 -1.806
O -0.434 0.685 1.495
H 0.848 -1.756 -4.957
H 0.361 -1.579 0.834
H 0.411 0.587 4.029
H -1.611 1.343 3.062
C 0.664 2.690 4.446
C -1.363 4.411 3.780
H 1.280 2.386 5.291
C 1.643 -1.593 -4.212
C -0.506 0.088 -1.397
C 0.891 -3.703 -3.246
H 0.966 -4.180 -1.141
C 0.497 1.523 3.477
H -0.642 -3.841 -1.756
H 1.574 -1.902 -1.080
H 1.397 1.448 2.861
C -0.694 1.619 2.532
C 0.519 -2.093 -1.284
H 0.060 -3.509 -3.938
H -1.352 2.877 0.929

Frequencies (harmonic, cm-1): 14, 23, 35, 63, 96, 111, 116, 151, 180, 208, 218, 240, 263, 277, 307, 322, 328, 365, 395, 404, 417, 441, 448, 472, 498, 510, 545, 551, 638, 673, 693, 733, 747, 774, 779, 840, 855, 871, 895, 905, 915, 920, 945, 952, 961, 978, 987, 1011, 1028, 1034, 1045, 1057, 1076, 1090, 1100, 1104, 1112, 1142, 1152, 1158, 1164, 1176, 1182, 1194, 1218, 1224, 1234, 1244, 1259, 1267, 1272, 1279, 1284, 1306, 1316, 1319, 1327, 1334, 1337, 1339, 1348, 1354, 1359, 1362, 1375, 1382, 1395, 1396, 1405, 1406, 1414, 1430, 1437, 1466, 1472, 1482, 1484, 1489, 1491, 1495, 1503, 1503, 1509, 1510, 1523, 2933, 2958, 2980, 2982, 2999, 3004, 3014, 3016, 3017, 3018, 3028, 3031, 3038, 3045, 3049, 3050, 3061, 3064, 3074, 3078, 3083, 3091, 3102, 3111, 3113, 3130, 3555
Zero-point energy: 260.3 kcal/mol
Entropy at 298.15 K (vibrations below 60 cm^-1 counted as 60): 574.2 J/(mol K)
Rotational constants (GHz): 1.000, 0.113, 0.110

**C1C[C@@H]2C[C@@H](CO[C@@H]3CCSCOC3)C[C@@H]2CCN1, C15H27NO2S**

46
C1C[C@@H]2C[C@@H](CO[C@@H]3CCSCOC3)C[C@@H]2CCN1
C 1.592 -1.015 -1.639
C -3.032 2.669 0.395
C 1.574 0.112 0.549
H 0.580 -1.743 0.125
N 3.290 -3.867 -1.316
H 2.614 0.408 0.716
C 0.958 1.051 -0.485
H -4.072 2.582 0.081
H 2.582 0.894 -1.883
O -4.119 0.863 2.646
C 2.612 -2.197 0.482
C -0.556 0.961 -0.518
H 1.014 0.839 -2.677
S -3.998 3.594 2.890
H 2.455 -2.231 1.564
H 0.679 -1.426 -2.079
H 1.062 0.141 1.508
C 2.755 -1.627 -2.411
C -4.863 2.058 2.534
C -2.757 0.933 2.281
H 3.709 -1.274 -2.005
H -0.944 1.636 -1.291
H -3.061 4.731 1.016
H -5.653 2.011 3.281
H -2.475 2.979 -0.491
H -2.356 -0.062 2.460
C -2.482 1.308 0.829
C 2.760 -3.157 -2.468
C 2.605 -3.632 -0.054
H -2.223 1.635 2.926
H 1.737 -3.511 -2.635
H -5.326 2.123 1.550
H -0.882 -0.055 -0.774
C 1.559 0.520 -1.787
H -1.855 3.737 1.835
H 3.607 -1.764 0.334
C 1.545 -1.280 -0.102
C -2.875 3.752 1.451
H 1.230 2.091 -0.300
H 3.344 -3.479 -3.332
O -1.063 1.312 0.754
H 3.066 -4.290 0.683
H 2.703 -1.247 -3.436
H 4.271 -3.642 -1.208
H 1.570 -3.969 -0.169
H -2.883 0.528 0.171

Frequencies (harmonic, cm-1): 18, 19, 29, 41, 69, 106, 138, 166, 199, 208, 222, 237, 256, 292, 304, 314, 321, 346, 371, 392, 421, 437, 471, 492, 505, 547, 573, 592, 606, 661, 671, 729, 754, 758, 811, 850, 860, 873, 886, 900, 922, 933, 938, 944, 954, 955, 986, 1003, 1021, 1030, 1045, 1046, 1057, 1082, 1088, 1100, 1104, 1112, 1139, 1142, 1166, 1170, 1184, 1186, 1195, 1223, 1228, 1232, 1248, 1265, 1269, 1289, 1292, 1296, 1307, 1313, 1319, 1342, 1346, 1348, 1353, 1356, 1362, 1377, 1378, 1379, 1384, 1394, 1394, 1403, 1405, 1418, 1445, 1472, 1476, 1483, 1488, 1490, 1494, 1494, 1504, 1508, 1512, 1515, 1522, 2976, 3003, 3006, 3008, 3010, 3011, 3016, 3018, 3024, 3029, 3030, 3042, 3048, 3050, 3056, 3057, 3062, 3066, 3074, 3075, 3079, 3098, 3110, 3115, 3117, 3122, 3516
Zero-point energy: 260.3 kcal/mol
Entropy at 298.15 K (vibrations below 60 cm^-1 counted as 60): 574.9 J/(mol K)
Rotational constants (GHz): 0.938, 0.119, 0.112